# Electron affinities of radicals, computed (isolated molecules, 298.15 K, machine-learned potential, ±0.5 kcal/mol)

radical                            anion                             electron affinity (kcal/mol)
CC(=O)OC=N[O]                      CC(=O)OC=N[O-]                    43.2
[CH2]C(=O)OC=NO                    [CH2-]C(=O)OC=NO                  60.5
CN(C)c1ccc2c(c1)[N]C(c1ccccc1)=N2  CN(C)c1ccc2nc(-c3ccccc3)[n-]c2c1  63.1
[O]B(O)c1cc(C2CCC2)no1             [O-]B(O)c1cc(C2CCC2)no1           84.7